Electron affinities of radicals (computed, gas phase, 298.15 K, ±0.5 kcal/mol):

| radical | anion | electron affinity (kcal/mol) |
| --- | --- | --- |
| N#C[C](Br)CC1CC1 | N#C[C-](Br)CC1CC1 | 43.6 |